# Reaction enthalpies from bond strengths, computed (gas phase, 298.15 K, bond dissociation enthalpies in kcal/mol, ±0.5 kcal/mol)

Cc1cccc(S)c1 + Cl (hydrogen chloride) → Cc1cccc(S)c1Cl + [H][H] (hydrogen): ΔH 14.1 kcal/mol
  broken: C-H in Cc1cccc(S)c1 112.6, Cl-H in Cl (hydrogen chloride) 103.0
  formed: C-Cl in Cc1cccc(S)c1Cl 97.4, H-H in [H][H] (hydrogen) 104.1